# Enthalpies of isomers, computed (gas phase, 298.15 K)

## C7H13NO4 (±0.2 kcal/mol)

{"isomer": "CCO[C@@H]1C[C@H](C(=O)O)OCN1", "enthalpy_above_the_lowest_of_these_kcal_per_mol": 3.0}
{"isomer": "CCO[C@@H]1C[C@@H](C(=O)O)OCN1", "enthalpy_above_the_lowest_of_these_kcal_per_mol": 0.0}

## C5H9FS (±0.17 kcal/mol)

{"isomer": "CS/C=C(/C)CF", "enthalpy_above_the_lowest_of_these_kcal_per_mol": 0.5}
{"isomer": "CS/C=C(\\C)CF", "enthalpy_above_the_lowest_of_these_kcal_per_mol": 0.0}

## C11H10N2 (±0.6 kcal/mol)

{"isomer": "C#CC[C@@H](C#N)Cc1ccncc1", "enthalpy_above_the_lowest_of_these_kcal_per_mol": 42.0}
{"isomer": "CC[C@@H](C#N)c1ccc(C#N)cc1", "enthalpy_above_the_lowest_of_these_kcal_per_mol": 1.5}
{"isomer": "N#CCC[C@@H](C#N)c1ccccc1", "enthalpy_above_the_lowest_of_these_kcal_per_mol": 2.7}
{"isomer": "C=CC/N=C/c1ccc(C#N)cc1", "enthalpy_above_the_lowest_of_these_kcal_per_mol": 24.4}
{"isomer": "N#CC[C@@H](C#N)Cc1ccccc1", "enthalpy_above_the_lowest_of_these_kcal_per_mol": 3.1}
{"isomer": "N#CC/C=C/C=N/c1ccccc1", "enthalpy_above_the_lowest_of_these_kcal_per_mol": 21.5}
{"isomer": "CC#C[C@@H](C#N)Cc1ccncc1", "enthalpy_above_the_lowest_of_these_kcal_per_mol": 42.0}
{"isomer": "N#CCCCc1ccc(C#N)cc1", "enthalpy_above_the_lowest_of_these_kcal_per_mol": 0.0}